# Calculated isomers (gas phase, 298.15 K)

## C12H20N2O2 (±0.3 kcal/mol)

isomer: relative enthalpy (kcal/mol)
O=C(N[C@@H]1OCN[C@@H]2CCC[C@H]12)C1CCC1: 0.0
O=C(N[C@@H]1OCN[C@H]2CCC[C@@H]21)C1CCC1: 4.3
O=C(N[C@@H]1OCN[C@@H]2CCC[C@@H]12)C1CCC1: 2.2
O=C(N[C@@H]1OCN[C@H]2CCC[C@H]21)C1CCC1: 3.3

## C3H7ClFP (±0.3 kcal/mol)

FC[P@@H]CCCl: 8.3
CP(C)[C@@H](F)Cl: 0.0

## C7H8ClF3O2 (±0.2 kcal/mol)

C=CO[C@@H](/C=C\CCl)OC(F)(F)F: 1.6
C=CO[C@@H](/C=C/CCl)OC(F)(F)F: 0.0

## C11H11ClFN (±0.6 kcal/mol)

C=C[C@@H](N/C=C\Cl)c1ccc(F)cc1: 28.7
C=C[C@@H](N/C=C\F)c1ccc(Cl)cc1: 32.4
N#CCCC[C@@H](Cl)c1ccc(F)cc1: 0.0

## C10H14F6N4O (±0.3 kcal/mol)

CN[C@@H](C(F)(F)F)[C@@](C)(C[C@H](O)C(F)(F)F)n1nccn1: 1.2
CN[C@@H](C(F)(F)F)[C@](C)(C[C@H](O)C(F)(F)F)n1nccn1: 2.9
CN[C@@H](C(F)(F)F)[C@@](C)(C[C@@H](O)C(F)(F)F)n1nccn1: 0.7
CN[C@@H](C(F)(F)F)[C@](C)(C[C@@H](O)C(F)(F)F)n1nccn1: 0.0

## C12H11F2N5O2S2 (±0.3 kcal/mol)

CC(=O)Nc1cnc(S)c2c1[C@@](F)([C@@H](F)Sc1nnco1)CN2: 0.0
CC(=O)Nc1cnc(S)c2c1[C@@](F)([C@H](F)Sc1nnco1)CN2: 0.6

## C12H18N4O (±0.3 kcal/mol)

O=C(N[C@@]12CCCC[C@H]1CCC2)c1c[nH]nn1: 0.3
O=C(N[C@@]12CCCC[C@@H]1CCC2)c1c[nH]nn1: 0.0

## C6H12O2Si (±0.19 kcal/mol)

CC(=O)CC/C(O)=C/[SiH3]: 0.0
CC(=O)CC/C(O)=C\[SiH3]: 1.0